Calculated reaction enthalpies from bond strengths (gas phase, 298.15 K, bond dissociation enthalpies in kcal/mol, ±0.5 kcal/mol):

NC(=O)c1c[nH]c([N+](=O)[O-])n1 + water (O) → O=[N+]([O-])c1nc(O)c[nH]1 + formamide (NC=O)
Broken: C-C in NC(=O)c1c[nH]c([N+](=O)[O-])n1 110.4, O-H in water (O) 118.6
Formed: C-O in O=[N+]([O-])c1nc(O)c[nH]1 118.3, C-H in formamide (NC=O) 93.8
ΔH = 229.0 - 212.1 = 16.9 kcal/mol